**Isomers, computed (isolated molecules, 298.15 K, ±1.2 kJ/mol)**

**C8H13BN4O4S2**

| isomer | enthalpy above the lowest of these (kJ/mol) |
| --- | --- |
| OB(OCS[C@H]1CC[C@H]2NCO[C@H]21)Sc1nnon1 | 9 |
| OB(OCS[C@H]1CC[C@@H]2NCO[C@@H]21)Sc1nnon1 | 0 |

**C2H7FOSSi**

| isomer | enthalpy above the lowest of these (kJ/mol) |
| --- | --- |
| C[S@](=O)C[SiH2]F | 145 |
| FCCO[SiH2]S | 110 |
| CSCO[SiH2]F | 0 |

**C15H17N3O3S2**

| isomer | enthalpy above the lowest of these (kJ/mol) |
| --- | --- |
| O=S(=O)(Nc1ccc2ncccc2c1)[C@H]1NC[C@H]2CCS[C@@H]2O1 | 14 |
| O=S(=O)(Nc1ccc2ncccc2c1)[C@H]1NC[C@@H]2CCS[C@H]2O1 | 11 |
| O=S(=O)(Nc1ccc2ncccc2c1)[C@H]1NC[C@@H]2CCS[C@@H]2O1 | 3 |
| O=S(=O)(Nc1ccc2ncccc2c1)[C@H]1NC[C@H]2CCS[C@H]2O1 | 0 |

**C10H11NO2**

| isomer | enthalpy above the lowest of these (kJ/mol) |
| --- | --- |
| CC(=O)O[C@@H]1C=C[C@H](CC#N)C=C1 | 0 |
| CC(=O)O[C@@H]1C=C[C@@H](CC#N)C=C1 | 0 |